## Computed conformers (gas phase, atoms numbered as in the SMILES, hydrogens last, ±0.1 kcal/mol)

### C=C(CO/C=C/CC(C)=O)C(=O)O

conformer  shape                                                                                   ΔE (kcal/mol)
1          C1-C2-C3-O4 -2°; C2-C3-O4-C5 178°; C3-O4-C5-C6 1°; C5-C6-C7-C8 124°; C6-C7-C8-C9 -171°  0.00
2          C1-C2-C3-O4 0°; C2-C3-O4-C5 180°; C3-O4-C5-C6 1°; C5-C6-C7-C8 108°; C6-C7-C8-C9 72°     0.50
3          C1-C2-C3-O4 -1°; C2-C3-O4-C5 178°; C3-O4-C5-C6 1°; C5-C6-C7-C8 125°; C6-C7-C8-C9 -169°  0.63
4          C1-C2-C3-O4 0°; C2-C3-O4-C5 -180°; C3-O4-C5-C6 0°; C5-C6-C7-C8 -115°; C6-C7-C8-C9 85°   0.74
5          C1-C2-C3-O4 -1°; C2-C3-O4-C5 -179°; C3-O4-C5-C6 -2°; C5-C6-C7-C8 23°; C6-C7-C8-C9 81°   1.28

### CS(=O)(=O)c1cccc(C(=O)OCO)c1

conformer  shape                                                                                                                                    ΔE (kcal/mol)
1          C1-S2-C5-C6 -93°; C8-C9-C10-O11 0°; C9-C10-O12-C13 179°; C10-O12-C13-O14 68°; O12-C13-O14-H24 -74°; hydrogen bond O14-H···O11 2.22 Å     0.00
2          C1-S2-C5-C6 92°; C8-C9-C10-O11 -1°; C9-C10-O12-C13 178°; C10-O12-C13-O14 68°; O12-C13-O14-H24 -74°; hydrogen bond O14-H···O11 2.21 Å     0.23
3          C1-S2-C5-C6 -96°; C8-C9-C10-O11 178°; C9-C10-O12-C13 -179°; C10-O12-C13-O14 -68°; O12-C13-O14-H24 74°; hydrogen bond O14-H···O11 2.21 Å  0.29
4          C1-S2-C5-C6 99°; C8-C9-C10-O11 -179°; C9-C10-O12-C13 -179°; C10-O12-C13-O14 -68°; O12-C13-O14-H24 74°; hydrogen bond O14-H···O11 2.21 Å  0.39

### c1nocc1C[C@@H]1[C@@H]2CC[C@H]3CCS[C@@]312

conformer  shape                               ΔE (kcal/mol)
1          C4-C5-C6-C7 -7°; C5-C6-C7-C8 145°   0.00
2          C4-C5-C6-C7 -12°; C5-C6-C7-C8 147°  0.29
3          C4-C5-C6-C7 145°; C5-C6-C7-C8 159°  1.04
4          C4-C5-C6-C7 141°; C5-C6-C7-C8 156°  1.18
5          C4-C5-C6-C7 121°; C5-C6-C7-C8 -65°  2.07